**Conformers (calculated, isolated molecules, atoms numbered as in the SMILES, hydrogens last, from a machine-learned potential, ±0.1 kcal/mol)**

CO[C@H](O[C@@H]1Nc2conc2CC[C@H]1Cl)C(C)C

conformer: shape | ΔE (kcal/mol)
- 1: C1-O2-C3-O4 65°; O2-C3-O4-C5 86°; C3-O4-C5-N6 -70°; O2-C3-C16-C17 -174° | 0.00
- 2: C1-O2-C3-O4 68°; O2-C3-O4-C5 65°; C3-O4-C5-N6 -96°; O2-C3-C16-C17 -54° | 0.12
- 3: C1-O2-C3-O4 -166°; O2-C3-O4-C5 57°; C3-O4-C5-N6 -92°; O2-C3-C16-C17 -178° | 0.80
- 4: C1-O2-C3-O4 -132°; O2-C3-O4-C5 57°; C3-O4-C5-N6 -94°; O2-C3-C16-C17 179° | 2.27

CO[C@H](O[C@@H]1Nc2conc2CC[C@@H]1Cl)C(C)C

- 1: C1-O2-C3-O4 -164°; O2-C3-O4-C5 57°; C3-O4-C5-N6 -95°; O2-C3-C16-C17 58° | 0.00
- 2: C1-O2-C3-O4 -132°; O2-C3-O4-C5 52°; C3-O4-C5-N6 -95°; O2-C3-C16-C17 -64° | 1.33
- 3: C1-O2-C3-O4 72°; O2-C3-O4-C5 69°; C3-O4-C5-N6 -94°; O2-C3-C16-C17 91° | 1.96

CO[C@H](Oc1c(NC(C)=O)cc(C)c(C)c1[N+](=O)[O-])OC(F)(F)F

- 1: C1-O2-C3-O4 -72°; O2-C3-O4-C5 168°; C3-O4-C5-C6 97°; C5-C6-N7-C8 -177°; C6-N7-C8-C9 174°; hydrogen bond N7-H···O20 2.27 Å | 0.00
- 2: C1-O2-C3-O4 53°; O2-C3-O4-C5 158°; C3-O4-C5-C6 98°; C5-C6-N7-C8 172°; C6-N7-C8-C9 -180°; hydrogen bond N7-H···O20 2.14 Å | 0.75
- 3: C1-O2-C3-O4 -170°; O2-C3-O4-C5 158°; C3-O4-C5-C6 99°; C5-C6-N7-C8 -176°; C6-N7-C8-C9 175° | 1.03
- 4: C1-O2-C3-O4 -167°; O2-C3-O4-C5 55°; C3-O4-C5-C6 -97°; C5-C6-N7-C8 -175°; C6-N7-C8-C9 179° | 2.31

CO[C@H](Oc1cnc[nH]1)[C@]12CCCC[C@H]1c1cccnc1O2

- 1: C1-O2-C3-O4 -67°; O2-C3-O4-C5 125°; C3-O4-C5-C6 -109°; O2-C3-C10-C11 64°; C3 on C10 equatorial; O22 on C10 axial; C16 on C15 equatorial | 0.00
- 2: C1-O2-C3-O4 -66°; O2-C3-O4-C5 131°; C3-O4-C5-C6 -108°; O2-C3-C10-C11 67°; C3 on C10 axial; O22 on C10 equatorial; C16 on C15 axial | 1.17
- 3: C1-O2-C3-O4 -73°; O2-C3-O4-C5 -23°; C3-O4-C5-C6 128°; O2-C3-C10-C11 -56°; C3 on C10 axial; O22 on C10 equatorial; C16 on C15 axial | 4.33
- 4: C1-O2-C3-O4 -70°; O2-C3-O4-C5 127°; C3-O4-C5-C6 45°; O2-C3-C10-C11 68°; C3 on C10 equatorial; O22 on C10 axial; C16 on C15 equatorial | 4.51
- 5: C1-O2-C3-O4 -74°; O2-C3-O4-C5 125°; C3-O4-C5-C6 13°; O2-C3-C10-C11 177°; C3 on C10 axial; O22 on C10 equatorial; C16 on C15 axial | 5.78

CO[C@H](Oc1cnc[nH]1)[C@]12CCCC[C@@H]1c1cccnc1O2

- 1: C1-O2-C3-O4 -64°; O2-C3-O4-C5 -68°; C3-O4-C5-C6 83°; O2-C3-C10-C11 39°; C3 on C10 axial; O22 on C10 equatorial; C16 on C15 equatorial | 0.00
- 2: C1-O2-C3-O4 -65°; O2-C3-O4-C5 128°; C3-O4-C5-C6 -32°; O2-C3-C10-C11 -49°; C3 on C10 axial; O22 on C10 equatorial; C16 on C15 equatorial | 0.18
- 3: C1-O2-C3-O4 -76°; O2-C3-O4-C5 -13°; C3-O4-C5-C6 128°; O2-C3-C10-C11 -54°; C3 on C10 axial; O22 on C10 equatorial; C16 on C15 equatorial | 0.44
- 4: C1-O2-C3-O4 62°; O2-C3-O4-C5 76°; C3-O4-C5-C6 135°; O2-C3-C10-C11 -52°; C3 on C10 axial; O22 on C10 equatorial; C16 on C15 equatorial; hydrogen bond N9-H···O2 2.27 Å | 0.48

CO[C@H](Oc1cnc[nH]1)[C@@]12CCCC[C@H]1c1cccnc1O2

- 1: C1-O2-C3-O4 -65°; O2-C3-O4-C5 118°; C3-O4-C5-C6 -87°; O2-C3-C10-C11 -63°; C3 on C10 axial; O22 on C10 equatorial; C16 on C15 equatorial; hydrogen bond N9-H···N20 2.05 Å | 0.00
- 2: C1-O2-C3-O4 -75°; O2-C3-O4-C5 -19°; C3-O4-C5-C6 121°; O2-C3-C10-C11 -175°; C3 on C10 axial; O22 on C10 equatorial; C16 on C15 equatorial | 0.32
- 3: C1-O2-C3-O4 -65°; O2-C3-O4-C5 -50°; C3-O4-C5-C6 35°; O2-C3-C10-C11 -64°; C3 on C10 axial; O22 on C10 equatorial; C16 on C15 equatorial | 3.21
- 4: C1-O2-C3-O4 -66°; O2-C3-O4-C5 114°; C3-O4-C5-C6 -5°; O2-C3-C10-C11 -173°; C3 on C10 axial; O22 on C10 equatorial; C16 on C15 equatorial | 3.88